Bonds broken and formed (computed, gas phase, 298.15 K, bond dissociation enthalpies in kJ/mol, ±2 kJ/mol):

CS(=O)(=O)c1cccnc1Br + O → CS(=O)(=O)O + Brc1ccccn1: ΔH -27.5 kJ/mol
  broken: S-C in CS(=O)(=O)c1cccnc1Br 332.6, O-H in O 496.4
  formed: S-O in CS(=O)(=O)O 378.3, C-H in Brc1ccccn1 478.2

COC(=O)c1ccc(OC)[nH]1 + [H][H] → CO + COc1ccc(C=O)[nH]1: ΔH 29.9 kJ/mol
  broken: O-C in COC(=O)c1ccc(OC)[nH]1 417.6, H-H in [H][H] 435.4
  formed: O-H in CO 438.1, C-H in COc1ccc(C=O)[nH]1 385.0